**Computed bond dissociation enthalpy by substituent (isolated molecules, 298.15 K, ±0.02 eV)**

substituent,molecule,product,bond dissociation enthalpy (eV)
carbamoyl,NCc1cscc1C(N)=O,NCc1[c]scc1C(N)=O + [H],5.092
methoxycarbonyl,COC(=O)c1cscc1CN,COC(=O)c1cs[c]c1CN + [H],5.123
hydroxymethyl,NCc1cscc1CO,NCc1[c]scc1CO + [H],5.096
benzyl,NCc1cscc1Cc1ccccc1,NCc1[c]scc1Cc1ccccc1 + [H],5.090
carboxy,NCc1cscc1C(=O)O,NCc1[c]scc1C(=O)O + [H],5.103
trifluoromethyl,NCc1cscc1C(F)(F)F,NCc1[c]scc1C(F)(F)F + [H],5.125
methylthio,CSc1cscc1CN,CSc1cs[c]c1CN + [H],5.074
bromo,NCc1cscc1Br,NCc1[c]scc1Br + [H],5.099
mercapto,NCc1cscc1S,NCc1[c]scc1S + [H],5.087
H,NCc1ccsc1,NCc1[c]scc1 + [H],5.108
vinyl,C=Cc1cscc1CN,C=Cc1cs[c]c1CN + [H],5.100
methyl,Cc1cscc1CN,Cc1cs[c]c1CN + [H],5.092